Computed conformers of O=S(=O)(Nc1occc1OC(F)(F)F)c1sccc1CCO (gas phase, atoms numbered as in the SMILES, hydrogens last, machine-learned potential, ±0.1 kcal/mol):

conformer: shape | relative energy (kcal/mol)
- 1: O1-S2-N4-C5 177°; S2-N4-C5-O6 -91°; C8-C9-O10-C11 -87°; C9-O10-C11-F12 -179°; O1-S2-C15-S16 -157°; hydrogen bond N4-H···O22 1.90 Å; hydrogen bond O22-H···O1 2.24 Å | 0.00
- 2: O1-S2-N4-C5 178°; S2-N4-C5-O6 -92°; C8-C9-O10-C11 52°; C9-O10-C11-F12 -70°; O1-S2-C15-S16 -17°; hydrogen bond O22-H···O3 2.04 Å | 3.76
- 3: O1-S2-N4-C5 24°; S2-N4-C5-O6 -99°; C8-C9-O10-C11 70°; C9-O10-C11-F12 -64°; O1-S2-C15-S16 28°; hydrogen bond N4-H···O22 2.01 Å; hydrogen bond O22-H···O3 2.16 Å | 4.29
- 4: O1-S2-N4-C5 179°; S2-N4-C5-O6 -95°; C8-C9-O10-C11 55°; C9-O10-C11-F12 -68°; O1-S2-C15-S16 -35° | 5.29